Bond lengths and angles of Nc1c[nH]c2cc(F)ccc12, computed (isolated molecules, atoms numbered as in the SMILES, hydrogens last)

bond	length (Å)
N1-C2	1.406
C2:C3	1.365
C3:N4	1.391
N4:C5	1.365
C5:C6	1.397
C6:C7	1.376
C7-F8	1.347
C7:C9	1.398
C9:C10	1.383
C10:C11	1.399
C11:C2	1.435
C11:C5	1.412

angle	value (degrees)
N1-C2-C3	128.6
N1-C2-C11	124.2
C3-C2-C11	107.0
C2-C3-N4	109.2
C3-N4-C5	109.2
N4-C5-C6	130.2
N4-C5-C11	107.7
C6-C5-C11	122.1
C5-C6-C7	115.9
C6-C7-F8	118.3
C6-C7-C9	124.0
F8-C7-C9	117.7
C7-C9-C10	119.3
C9-C10-C11	119.1